Relaxed molecules, calculated positions (nm). Atoms in the order of the SMILES, hydrogens last

O=C(CCF)O/N=C\OC(F)(F)F

18
O=C(CCF)O/N=C\OC(F)(F)F
O -0.1974 0.1049 -0.1131
C -0.1025 0.0333 -0.1099
C -0.0316 -0.0256 -0.2292
C -0.0275 0.0726 -0.3436
F 0.0584 0.1764 -0.3108
O -0.0409 -0.0110 0.0046
N -0.1083 0.0322 0.1198
C -0.0406 0.0037 0.2230
O 0.0806 -0.0589 0.2187
C 0.1409 -0.0768 0.3394
F 0.1628 0.0389 0.4008
F 0.0666 -0.1515 0.4206
F 0.2555 -0.1370 0.3181
H -0.0883 -0.1138 -0.2597
H 0.0686 -0.0578 -0.2022
H 0.0107 0.0254 -0.4339
H -0.1258 0.1152 -0.3621
H -0.0812 0.0300 0.3195

Double bonds: O1=C2, N7=C8

C=C(C)[C@H]1C=C[C@H](C(F)(F)F)C=C1

24
C=C(C)[C@H]1C=C[C@H](C(F)(F)F)C=C1
C 0.0409 -0.2104 -0.2617
C 0.0609 -0.1447 -0.1473
C 0.1811 -0.1679 -0.0608
C -0.0393 -0.0415 -0.0985
C -0.0990 -0.0828 0.0328
C -0.0931 -0.0103 0.1444
C -0.0255 0.1234 0.1518
C -0.1209 0.2278 0.2070
F -0.2273 0.2463 0.1288
F -0.0602 0.3465 0.2207
F -0.1661 0.1929 0.3283
C 0.0305 0.1682 0.0201
C 0.0237 0.0947 -0.0907
H 0.1118 -0.2840 -0.2973
H -0.0466 -0.1921 -0.3225
H 0.2377 -0.0756 -0.0480
H 0.1511 -0.2009 0.0388
H 0.2465 -0.2431 -0.1042
H -0.1194 -0.0379 -0.1731
H -0.1487 -0.1790 0.0348
H -0.1383 -0.0473 0.2354
H 0.0550 0.1195 0.2260
H 0.0782 0.2653 0.0176
H 0.0670 0.1327 -0.1824

Double bonds: C1=C2, C5=C6, C12=C13